## Isomers, computed (gas phase, 298.15 K, ±1.4 kJ/mol)

### C7H12OS

| isomer | ΔH relative to the lowest isomer listed (kJ/mol) |
| --- | --- |
| C=C(/C=C/SC)COC | 27.7 |
| C=C(CC)CO/C=C\S | 12.9 |
| C=CCS/C=C/CCO | 0.0 |

### C11H10FNO2

| isomer | ΔH relative to the lowest isomer listed (kJ/mol) |
| --- | --- |
| O=[N+]([O-])c1ccc(/C=C\C=C/CF)cc1 | 18.4 |
| O=[N+]([O-])c1ccc(/C=C\C=C\CF)cc1 | 10.4 |
| O=[N+]([O-])c1ccc(/C=C/C=C\CF)cc1 | 8.6 |
| O=[N+]([O-])c1ccc(/C=C/C=C/CF)cc1 | 0.0 |